Effects of one substituent, calculated (isolated molecules, 298.15 K, ±2 kJ/mol)

Bond dissociation enthalpy

substituent: molecule, product, bond dissociation enthalpy (kJ/mol)
- ethynyl: C#CCPCCl, C#C[CH]PCCl + [H], 366.7
- cyanomethyl: N#CCCPCCl, N#CC[CH]PCCl + [H], 409.9
- silyl: [SiH3]CPCCl, [SiH3][CH]PCCl + [H], 395.0
- H: CPCCl, [CH2]PCCl + [H], 414.2
- methoxy: COCPCCl, CO[CH]PCCl + [H], 382.6
- acetamido: CC(=O)NCPCCl, CC(=O)N[CH]PCCl + [H], 368.6
- phenyl: ClCPCc1ccccc1, ClCP[CH]c1ccccc1 + [H], 371.3
- cyano: N#CCPCCl, N#C[CH]PCCl + [H], 384.1
- methoxymethyl: COCCPCCl, COC[CH]PCCl + [H], 409.2

substituent: molecule, product, bond dissociation enthalpy (kJ/mol)
- acetoxy: CC(=O)Oc1cccc(C(=O)NCC(C)C)c1, CC(=O)Oc1cccc([C]=O)c1 + CC(C)C[NH], 406.3
- isopropyl: CC(C)CNC(=O)c1cccc(C(C)C)c1, CC(C)C[NH] + CC(C)c1cccc([C]=O)c1, 402.9
- fluoro: CC(C)CNC(=O)c1cccc(F)c1, CC(C)C[NH] + O=[C]c1cccc(F)c1, 405.4
- ethynyl: C#Cc1cccc(C(=O)NCC(C)C)c1, C#Cc1cccc([C]=O)c1 + CC(C)C[NH], 405.4
- H: CC(C)CNC(=O)c1ccccc1, CC(C)C[NH] + O=[C]c1ccccc1, 402.7
- amino: CC(C)CNC(=O)c1cccc(N)c1, CC(C)C[NH] + Nc1cccc([C]=O)c1, 403.3
- methylsulfonyl: CC(C)CNC(=O)c1cccc(S(C)(=O)=O)c1, CC(C)C[NH] + CS(=O)(=O)c1cccc([C]=O)c1, 410.2
- mercapto: CC(C)CNC(=O)c1cccc(S)c1, CC(C)C[NH] + O=[C]c1cccc(S)c1, 404.8
- carbamoyl: CC(C)CNC(=O)c1cccc(C(N)=O)c1, CC(C)C[NH] + NC(=O)c1cccc([C]=O)c1, 406.9
- acetamido: CC(=O)Nc1cccc(C(=O)NCC(C)C)c1, CC(=O)Nc1cccc([C]=O)c1 + CC(C)C[NH], 406.7
- bromo: CC(C)CNC(=O)c1cccc(Br)c1, CC(C)C[NH] + O=[C]c1cccc(Br)c1, 405.8
- methoxycarbonyl: COC(=O)c1cccc(C(=O)NCC(C)C)c1, COC(=O)c1cccc([C]=O)c1 + CC(C)C[NH], 406.9
- hydroxymethyl: CC(C)CNC(=O)c1cccc(CO)c1, CC(C)C[NH] + O=[C]c1cccc(CO)c1, 402.2
- methyl: Cc1cccc(C(=O)NCC(C)C)c1, Cc1cccc([C]=O)c1 + CC(C)C[NH], 402.6
- nitro: CC(C)CNC(=O)c1cccc([N+](=O)[O-])c1, CC(C)C[NH] + O=[C]c1cccc([N+](=O)[O-])c1, 410.5
- methoxy: COc1cccc(C(=O)NCC(C)C)c1, COc1cccc([C]=O)c1 + CC(C)C[NH], 403.9
- chloro: CC(C)CNC(=O)c1cccc(Cl)c1, CC(C)C[NH] + O=[C]c1cccc(Cl)c1, 405.6
- vinyl: C=Cc1cccc(C(=O)NCC(C)C)c1, C=Cc1cccc([C]=O)c1 + CC(C)C[NH], 403.5
- aminomethyl: CC(C)CNC(=O)c1cccc(CN)c1, CC(C)C[NH] + NCc1cccc([C]=O)c1, 403.1
- ethyl: CCc1cccc(C(=O)NCC(C)C)c1, CCc1cccc([C]=O)c1 + CC(C)C[NH], 402.7

Oxime formation with NO

substituent: molecule, product, reaction enthalpy (kJ/mol)
- formyl: CC(CC=O)CC=O, CC(CC=O)CC=NO + O, -53.1
- ethyl: CCCC(C)CC=O, CCCC(C)CC=NO + O, -52.0
- ethynyl: C#CCC(C)CC=O, C#CCC(C)CC=NO + O, -50.7
- mercapto: CC(CS)CC=O, CC(CS)CC=NO + O, -55.3
- vinyl: C=CCC(C)CC=O, C=CCC(C)CC=NO + O, -53.7
- silyl: CC(C[SiH3])CC=O, CC(C[SiH3])CC=NO + O, -52.1
- methylsulfonyl: CC(CC=O)CS(C)(=O)=O, CC(CC=NO)CS(C)(=O)=O + O, -47.4
- H: CC(C)CC=O, CC(C)CC=NO + O, -54.1
- isopropenyl: C=C(C)CC(C)CC=O, C=C(C)CC(C)CC=NO + O, -52.7
- hydroxymethyl: CC(CC=O)CCO, CC(CC=NO)CCO + O, -45.2
- acetamido: CC(=O)NCC(C)CC=O, CC(=O)NCC(C)CC=NO + O, -53.0
- methylthio: CSCC(C)CC=O, CSCC(C)CC=NO + O, -49.8
- 4-methoxyphenyl: COc1ccc(CC(C)CC=O)cc1, COc1ccc(CC(C)CC=NO)cc1 + O, -52.6
- nitro: CC(CC=O)C[N+](=O)[O-], CC(CC=NO)C[N+](=O)[O-] + O, -52.0
- cyclopropyl: CC(CC=O)CC1CC1, CC(CC=NO)CC1CC1 + O, -53.4
- cyano: CC(CC#N)CC=O, CC(CC#N)CC=NO + O, -51.4
- isopropyl: CC(C)CC(C)CC=O, CC(C)CC(C)CC=NO + O, -53.3